Conformers (computed, gas phase, atoms numbered as in the SMILES, hydrogens last, ±0.4 kJ/mol):

N=C=NCB(O)O:

conformer  shape                                                                                                   ΔE (kJ/mol)
1          C2-N3-C4-B5 143°; N3-C4-B5-O6 4°; C4-B5-O6-H11 0°; C4-B5-O7-H12 -179°; hydrogen bond O6-H···N3 2.25 Å   0.0
2          C2-N3-C4-B5 -131°; N3-C4-B5-O6 174°; C4-B5-O6-H11 -2°; C4-B5-O7-H12 0°; hydrogen bond O7-H···N3 2.25 Å  11.1
3          C2-N3-C4-B5 59°; N3-C4-B5-O6 167°; C4-B5-O6-H11 -3°; C4-B5-O7-H12 -178°                                 12.8
4          C2-N3-C4-B5 -63°; N3-C4-B5-O6 15°; C4-B5-O6-H11 179°; C4-B5-O7-H12 -177°                                21.7

N=C=NCC=O:

conformer  shape                                ΔE (kJ/mol)
1          C2-N3-C4-C5 -41°; N3-C4-C5-O6 7°     0.0
2          C2-N3-C4-C5 139°; N3-C4-C5-O6 -161°  6.8
3          C2-N3-C4-C5 150°; N3-C4-C5-O6 -167°  6.8

N=C=NCCC(=O)O:

conformer  shape                                                                    ΔE (kJ/mol)
1          C2-N3-C4-C5 109°; N3-C4-C5-C6 -68°; C4-C5-C6-O7 -10°; C5-C6-O8-H14 179°  0.0
2          C2-N3-C4-C5 -109°; N3-C4-C5-C6 71°; C4-C5-C6-O7 18°; C5-C6-O8-H14 -179°  4.3
3          C2-N3-C4-C5 129°; N3-C4-C5-C6 175°; C4-C5-C6-O7 -4°; C5-C6-O8-H14 179°   5.0
4          C2-N3-C4-C5 176°; N3-C4-C5-C6 60°; C4-C5-C6-O7 -135°; C5-C6-O8-H14 180°  9.6

N=C=NCCCl:

conformer  shape                                 ΔE (kJ/mol)
1          C2-N3-C4-C5 -92°; N3-C4-C5-Cl6 67°    0.0
2          C2-N3-C4-C5 -102°; N3-C4-C5-Cl6 68°   3.9
3          C2-N3-C4-C5 155°; N3-C4-C5-Cl6 179°   4.1
4          C2-N3-C4-C5 180°; N3-C4-C5-Cl6 -180°  4.3

N=C=NCCF:

conformer  shape                                 ΔE (kJ/mol)
1          C2-N3-C4-C5 -88°; N3-C4-C5-F6 66°     0.0
2          C2-N3-C4-C5 -142°; N3-C4-C5-F6 -177°  4.5
3          C2-N3-C4-C5 179°; N3-C4-C5-F6 -180°   5.2

N=C=NCCN:

conformer  shape                                                   ΔE (kJ/mol)
1          C2-N3-C4-C5 124°; N3-C4-C5-N6 -63°; C4-C5-N6-H12 -174°  0.0
2          C2-N3-C4-C5 75°; N3-C4-C5-N6 -64°; C4-C5-N6-H12 -73°    0.9
3          C2-N3-C4-C5 -170°; N3-C4-C5-N6 63°; C4-C5-N6-H12 -63°   1.1
4          C2-N3-C4-C5 1°; N3-C4-C5-N6 -63°; C4-C5-N6-H12 168°     2.8